## Enthalpies of homolysis of O=C(O)N(F)CCO (calculated, gas phase, 298.15 K, some bonds left out, machine-learned potential, ±0.5 kcal/mol)

| bond | radicals formed | enthalpy of homolysis (kcal/mol) |
| --- | --- | --- |
| C-N | O=[C]O + OCC[N]F | 77.8 |
| F-N | O=C(O)[N]CCO + [F] | 68.1 |
| C-N | O=C(O)[N]F + [CH2]CO | 82.7 |
| C-O | [CH2]CN(F)C(=O)O + [OH] | 95.3 |
| O-H | [O]C(=O)N(F)CCO + [H] | 110.5 |
| C-H | O=C(O)N(F)C[CH]O + [H] | 93.3 |
| O-H | [O]CCN(F)C(=O)O + [H] | 106.8 |